Conformers, calculated (gas phase, atoms numbered as in the SMILES, hydrogens last, ±0.1 kcal/mol)

CCN1CC[C@H](C(C)(C)CNC(=O)[C@H]2CCNC2)[C@H](F)C1

conformer	shape	ΔE (kcal/mol)
1	C1-C2-N3-C4 69°; C5-C6-C7-C8 75°; C6-C7-C10-N11 -172°; C7-C10-N11-C12 103°; C10-N11-C12-O13 -2°; C2 on N3 equatorial; C7 on C6 equatorial; F20 on C19 axial	0.00
2	C1-C2-N3-C4 66°; C5-C6-C7-C8 -166°; C6-C7-C10-N11 -72°; C7-C10-N11-C12 -127°; C10-N11-C12-O13 -4°; C2 on N3 equatorial; C7 on C6 equatorial; F20 on C19 axial	1.23
3	C1-C2-N3-C4 66°; C5-C6-C7-C8 70°; C6-C7-C10-N11 -57°; C7-C10-N11-C12 -104°; C10-N11-C12-O13 -1°; C2 on N3 equatorial; C7 on C6 equatorial; F20 on C19 axial	2.38
4	C1-C2-N3-C4 66°; C5-C6-C7-C8 -33°; C6-C7-C10-N11 -58°; C7-C10-N11-C12 -99°; C10-N11-C12-O13 -1°; C2 on N3 equatorial; C7 on C6 equatorial; F20 on C19 axial	2.49
5	C1-C2-N3-C4 169°; C5-C6-C7-C8 73°; C6-C7-C10-N11 -173°; C7-C10-N11-C12 -162°; C10-N11-C12-O13 2°; C2 on N3 equatorial; C7 on C6 equatorial; F20 on C19 axial	3.66

CCN1CC[C@H](C(C)(C)CNC(=O)[C@H]2CCNC2)[C@@H](F)C1

conformer	shape	ΔE (kcal/mol)
1	C1-C2-N3-C4 71°; C5-C6-C7-C8 35°; C6-C7-C10-N11 59°; C7-C10-N11-C12 -129°; C10-N11-C12-O13 0°; C2 on N3 equatorial; C7 on C6 equatorial; F20 on C19 equatorial; hydrogen bond N11-H···N17 2.11 Å	0.00
2	C1-C2-N3-C4 70°; C5-C6-C7-C8 38°; C6-C7-C10-N11 60°; C7-C10-N11-C12 -121°; C10-N11-C12-O13 -1°; C2 on N3 equatorial; C7 on C6 equatorial; F20 on C19 equatorial	2.65
3	C1-C2-N3-C4 -65°; C5-C6-C7-C8 -58°; C6-C7-C10-N11 -53°; C7-C10-N11-C12 -103°; C10-N11-C12-O13 3°; C2 on N3 equatorial; C7 on C6 equatorial; F20 on C19 equatorial	3.95
4	C1-C2-N3-C4 68°; C5-C6-C7-C8 -71°; C6-C7-C10-N11 57°; C7-C10-N11-C12 -127°; C10-N11-C12-O13 4°; C2 on N3 equatorial; C7 on C6 equatorial; F20 on C19 equatorial	3.98
5	C1-C2-N3-C4 69°; C5-C6-C7-C8 -57°; C6-C7-C10-N11 -172°; C7-C10-N11-C12 -103°; C10-N11-C12-O13 2°; C2 on N3 equatorial; C7 on C6 equatorial; F20 on C19 equatorial	6.29

CCN1CC[C@H](C(C)(C)CNC(=O)[C@@H]2CCNC2)[C@H](F)C1

conformer	shape	ΔE (kcal/mol)
1	C1-C2-N3-C4 170°; C5-C6-C7-C8 71°; C6-C7-C10-N11 -58°; C7-C10-N11-C12 -101°; C10-N11-C12-O13 -1°; C2 on N3 equatorial; C7 on C6 equatorial; F20 on C19 axial	0.00
2	C1-C2-N3-C4 -64°; C5-C6-C7-C8 73°; C6-C7-C10-N11 80°; C7-C10-N11-C12 -125°; C10-N11-C12-O13 1°; C2 on N3 equatorial; C7 on C6 equatorial; F20 on C19 axial	0.19
3	C1-C2-N3-C4 67°; C5-C6-C7-C8 -44°; C6-C7-C10-N11 -176°; C7-C10-N11-C12 101°; C10-N11-C12-O13 2°; C2 on N3 equatorial; C7 on C6 equatorial; F20 on C19 axial	0.84
4	C1-C2-N3-C4 -173°; C5-C6-C7-C8 56°; C6-C7-C10-N11 -48°; C7-C10-N11-C12 -97°; C10-N11-C12-O13 -7°; hydrogen bond N11-H···N17 2.08 Å	1.40
5	C1-C2-N3-C4 -63°; C5-C6-C7-C8 73°; C6-C7-C10-N11 -178°; C7-C10-N11-C12 -102°; C10-N11-C12-O13 2°; C2 on N3 equatorial; C7 on C6 equatorial; F20 on C19 axial	1.67

CCN1CC[C@H](C(C)(C)CNC(=O)[C@@H]2CCNC2)[C@@H](F)C1

conformer	shape	ΔE (kcal/mol)
1	C1-C2-N3-C4 169°; C5-C6-C7-C8 -174°; C6-C7-C10-N11 -60°; C7-C10-N11-C12 -102°; C10-N11-C12-O13 -4°; hydrogen bond N11-H···N3 2.05 Å	0.00
2	C1-C2-N3-C4 -175°; C5-C6-C7-C8 54°; C6-C7-C10-N11 -45°; C7-C10-N11-C12 -98°; C10-N11-C12-O13 1°	0.28
3	C1-C2-N3-C4 -175°; C5-C6-C7-C8 -79°; C6-C7-C10-N11 180°; C7-C10-N11-C12 104°; C10-N11-C12-O13 -3°; hydrogen bond N11-H···N17 2.13 Å	0.43
4	C1-C2-N3-C4 170°; C5-C6-C7-C8 153°; C6-C7-C10-N11 62°; C7-C10-N11-C12 -162°; C10-N11-C12-O13 -170°; C2 on N3 equatorial; C7 on C6 equatorial; F20 on C19 equatorial	0.55
5	C1-C2-N3-C4 -63°; C5-C6-C7-C8 -172°; C6-C7-C10-N11 -179°; C7-C10-N11-C12 -101°; C10-N11-C12-O13 -2°	1.70

CC(=O)OC[C@H](CN)c1ccc(C#N)cc1

conformer	shape	ΔE (kcal/mol)
1	C1-C2-O4-C5 176°; C2-O4-C5-C6 -117°; O4-C5-C6-C7 179°; C5-C6-C7-N8 172°; C6-C7-N8-H25 67°	0.00
2	C1-C2-O4-C5 180°; C2-O4-C5-C6 -82°; O4-C5-C6-C7 -62°; C5-C6-C7-N8 174°; C6-C7-N8-H25 -175°	0.12
3	C1-C2-O4-C5 -178°; C2-O4-C5-C6 77°; O4-C5-C6-C7 175°; C5-C6-C7-N8 176°; C6-C7-N8-H25 -60°	0.25
4	C1-C2-O4-C5 180°; C2-O4-C5-C6 77°; O4-C5-C6-C7 176°; C5-C6-C7-N8 57°; C6-C7-N8-H25 -178°	0.31
5	C1-C2-O4-C5 174°; C2-O4-C5-C6 -111°; O4-C5-C6-C7 -177°; C5-C6-C7-N8 176°; C6-C7-N8-H25 58°	0.47

CSc1ccc2c(CO)c[nH]c2c1

conformer	shape	ΔE (kcal/mol)
1	C1-S2-C3-C4 -68°; C6-C7-C8-O9 -61°; C7-C8-O9-H21 -47°	0.00
2	C1-S2-C3-C4 -62°; C6-C7-C8-O9 -59°; C7-C8-O9-H21 -49°	0.01
3	C1-S2-C3-C4 -69°; C6-C7-C8-O9 60°; C7-C8-O9-H21 48°	0.01
4	C1-S2-C3-C4 59°; C6-C7-C8-O9 -61°; C7-C8-O9-H21 -48°	0.04
5	C1-S2-C3-C4 66°; C6-C7-C8-O9 -78°; C7-C8-O9-H21 40°	0.80